Conformers of O=C1NC(=O)[C@@H](B(O)O)[C@@H]1[C@H]1CO1, calculated (gas phase, atoms numbered as in the SMILES, hydrogens last, machine-learned potential, ±0.4 kJ/mol)

conformer: shape, energy above the lowest (kJ/mol)
1: C4-C6-B7-O8 -30°; C6-B7-O8-H16 5°; C6-B7-O9-H17 178°; C6-C10-C11-C12 -137°; hydrogen bond O8-H···O5 2.01 Å, 0.00
2: C4-C6-B7-O8 -36°; C6-B7-O8-H16 5°; C6-B7-O9-H17 178°; C6-C10-C11-C12 -37°; hydrogen bond O8-H···O5 2.07 Å, 5.11
3: C4-C6-B7-O8 -17°; C6-B7-O8-H16 0°; C6-B7-O9-H17 3°; C6-C10-C11-C12 -17°; hydrogen bond O8-H···O5 2.03 Å; hydrogen bond O9-H···O13 1.94 Å, 6.43
4: C4-C6-B7-O8 77°; C6-B7-O8-H16 -178°; C6-B7-O9-H17 177°; C6-C10-C11-C12 -140°, 33.07